Proton affinities (calculated, gas phase, 298.15 K, ±0.02 eV)

C#Cc1cccc(OC(C)=O)c1

ion formed: atom, proton affinity (eV)
C#Cc1cccc(OC(C)=[OH+])c1: O, 8.624

C#Cc1cccc(P(C)C)c1

C#Cc1cccc([PH+](C)C)c1: P, 9.940

C#Cc1cccc(S(C)(=O)=O)c1

C#Cc1cccc(S(C)(=O)=[OH+])c1: O, 8.526

C=C(C)c1cccc(B(O)O)c1

C=C(C)c1cccc(B(O)[OH2+])c1: O, 8.017

C=C(C)c1cccc(NC(C)=O)c1

C=C(C)c1cccc(NC(C)=[OH+])c1: O, 9.372

C=CCc1cccc(C(=O)O)c1

C=CCc1cccc(C(O)=[OH+])c1: O, 8.675

C=CCc1cccc(P(C)C)c1

C=CCc1cccc([PH+](C)C)c1: P, 10.081